Calculated tautomers (gas phase, 298.15 K, machine-learned potential, ±0.5 kcal/mol)

| tautomer A | tautomer B | ΔH (A to B) (kcal/mol) | ΔG (A to B) (kcal/mol) | B at equilibrium (%) |
| --- | --- | --- | --- | --- |
| C=CCC(=O)C=CCBr | C=CC=C(O)C=CCBr | 2.5 | 2.8 | <1 |
| C=CCC(=O)C=CCBr | CC=CC(=O)C=CCBr | -4.3 | -4.5 | >99 |
| C=CCC(=O)C=CCC(=O)OC | C=CC=C(O)C=CCC(=O)OC | 3.9 | 4.3 | <1 |
| C=CCC(=O)C=CCC(=O)OC | CC=CC(=O)C=CC=C(O)OC | 13.1 | 13.8 | <1 |
| C=CCC(=O)C=CCC(=O)OC | C=CC=C(O)C=CC=C(O)OC | 22.4 | 23.0 | <1 |
| C=CCC(=O)C=CCC(=O)OC | CC=CC(=O)CC=CC(=O)OC | -3.5 | -3.0 | >99 |
| C=CCC(=O)C=CCC(C)(C)C | C=CCC(=O)CC=CC(C)(C)C | 2.2 | 2.0 | 4 |
| C=CCC(=O)C=CCC(C)(C)C | CC=CC(=O)CC=CC(C)(C)C | -1.8 | -1.9 | 96 |
| C=CCC(=O)C=CCC(C)(C)C | C=CC=C(O)CC=CC(C)(C)C | 6.8 | 7.2 | <1 |
| C=CCC(=O)C=CCC(C)(C)C | C=CC=C(O)C=CCC(C)(C)C | 4.3 | 4.3 | <1 |
| C=CCC(=O)C=CCC(C)=O | C=C(O)C=CCC(=O)C=CC | 6.2 | 7.0 | <1 |
| C=CCC(=O)C=CCC(C)=O | C=CC=C(O)CC=CC(=C)O | 15.5 | 17.6 | <1 |
| C=CCC(=O)C=CCC(C)=O | C=CC=C(O)CC=CC(C)=O | 5.4 | 5.9 | <1 |
| C=CCC(=O)C=CCC(C)=O | C=CCC(=O)CC=CC(C)=O | -0.4 | -0.2 | 60 |
| C=CCC(=O)C=CCC(C)C | C=CCC(O)=CC=CC(C)C | 6.8 | 7.2 | <1 |
| C=CCC(=O)C=CCC(C)C | C=CCC(=O)CC=CC(C)C | 2.1 | 2.2 | 3 |
| C=CCC(=O)C=CCC(C)C | C=CC=C(O)C=CCC(C)C | 4.0 | 4.2 | <1 |
| C=CCC(=O)C=CCC(C)C | CC=CC(O)=CC=CC(C)C | 1.5 | 1.7 | 6 |
| C=CCC(=O)C=CCC(F)(F)F | CC=CC(=O)C=CCC(F)(F)F | -4.3 | -4.6 | >99 |
| C=CCC(=O)C=CCC(F)(F)F | CC=CC(=O)CC=CC(F)(F)F | -1.1 | -1.3 | 90 |
| C=CCC(=O)C=CCC(F)(F)F | C=CC=C(O)CC=CC(F)(F)F | 8.7 | 8.9 | <1 |
| C=CCC(=O)C=CCC(F)(F)F | C=CCC(O)=CC=CC(F)(F)F | 6.7 | 7.0 | <1 |
| C=CCC(=O)C=CCC(N)=O | CC=CC(O)=CC=CC(=N)O | 10.9 | 10.7 | <1 |
| C=CCC(=O)C=CCC(N)=O | CC=CC(=O)CC=CC(=N)O | 8.8 | 8.1 | <1 |
| C=CCC(=O)C=CCC(N)=O | C=CCC(=O)CC=CC(N)=O | 1.9 | 1.4 | 9 |
| C=CCC(=O)C=CCC(N)=O | C=CCC(O)=CC=CC(=N)O | 17.1 | 17.1 | <1 |
| C=CCC(=O)C=CCC1CC1 | C=CCC(=O)CC=CC1CC1 | 1.7 | 1.4 | 8 |
| C=CCC(=O)C=CCC1CC1 | C=CC=C(O)C=CCC1CC1 | 3.7 | 4.0 | <1 |
| C=CCC(=O)C=CCC1CC1 | C=CC=C(O)CC=CC1CC1 | 6.3 | 6.7 | <1 |
| C=CCC(=O)C=CCC1CC1 | CC=CC(=O)C=CCC1CC1 | -4.2 | -4.4 | >99 |
| C=CCC(=O)C=CCC=O | C=CCC(O)=CC=CC=O | 0.8 | 1.7 | 6 |
| C=CCC(=O)C=CCC=O | C=CCC(=O)CC=CC=O | -1.9 | -1.9 | 96 |
| C=CCC(=O)C=CCC=O | C=CCC(=O)C=CC=CO | 2.3 | 2.7 | 1 |
| C=CCC(=O)C=CCC=O | CC=CC(=O)CC=CC=O | -6.4 | -6.1 | >99 |
| C=CCC(=O)C=CCCC | C=CC=C(O)CC=CCC | 6.2 | 6.5 | <1 |
| C=CCC(=O)C=CCCC | C=CC=C(O)C=CCCC | 3.7 | 3.7 | <1 |
| C=CCC(=O)C=CCCC | CC=CC(=O)C=CCCC | -4.1 | -4.4 | >99 |
| C=CCC(=O)C=CCCC | CC=CC(O)=CC=CCC | 1.2 | 1.1 | 14 |
| C=CCC(=O)C=CCCl | C=CC=C(O)C=CCCl | 2.5 | 2.8 | <1 |
| C=CCC(=O)C=CCCl | CC=CC(=O)C=CCCl | -4.8 | -4.9 | >99 |
| C=CCC(=O)C=CCF | CC=CC(=O)C=CCF | -4.2 | -4.2 | >99 |
| C=CCC(=O)C=CCF | C=CC=C(O)C=CCF | 3.8 | 4.2 | <1 |